# Calculated reaction thermochemistry (gas phase, 298.15 K, machine-learned potential, ±0.5 kcal/mol)

reaction: reaction enthalpy (kcal/mol) | Gibbs energy of reaction (kcal/mol)
O=C=COCCl + hydrogen chloride, Cl -> COC=C=O + chlorine, ClCl: 31.4 | 30.7
CP(C=C=O)CCl + hydrogen chloride, Cl -> CP(C)C=C=O + chlorine, ClCl: 25.2 | 24.7
O=C=CS(=O)CCl + hydrogen chloride, Cl -> CS(=O)C=C=O + chlorine, ClCl: 24.9 | 24.4
O=C=CSCCl + hydrogen chloride, Cl -> CSC=C=O + chlorine, ClCl: 27.0 | 26.5
CS(=O)C=C=O + water, O -> CSC=C=O + hydrogen peroxide, OO: 50.8 | 49.3